Geometry and vibrations (calculated, isolated molecules, Å, at the energy minimum)

c1cc(C[C@@H]2CS[C@H]3CCCC[C@H]3C2)c2nncnc2c1, C17H21N3S

Harmonic vibrations (cm^-1): 22, 27, 47, 84, 122, 138, 158, 178, 182, 220, 232, 282, 290, 310, 337, 357, 396, 410, 428, 451, 460, 469, 485, 515, 545, 558, 575, 615, 655, 697, 710, 733, 768, 787, 791, 836, 837, 848, 857, 865, 872, 890, 925, 929, 933, 952, 968, 982, 1003, 1012, 1018, 1051, 1055, 1066, 1080, 1087, 1093, 1108, 1118, 1144, 1146, 1150, 1170, 1190, 1197, 1232, 1249, 1263, 1273, 1278, 1288, 1298, 1307, 1308, 1316, 1332, 1339, 1361, 1363, 1373, 1383, 1393, 1394, 1403, 1411, 1414, 1446, 1467, 1472, 1478, 1485, 1488, 1491, 1494, 1505, 1517, 1553, 1622, 1653, 2979, 2999, 3010, 3013, 3015, 3027, 3033, 3035, 3037, 3052, 3067, 3074, 3075, 3082, 3088, 3093, 3096, 3178, 3196, 3206, 3216
Zero-point energy: 936.9 kJ/mol
Entropy at 298.15 K (vibrations below 60 cm^-1 counted as 60): 553.1 J/(mol K)
Rotational constants (GHz): 0.583, 0.158, 0.142

42
c1cc(C[C@@H]2CS[C@H]3CCCC[C@H]3C2)c2nncnc2c1
C 3.7121 -2.4630 -1.9347
C 3.1619 -1.9635 -0.7264
C 1.8269 -2.0821 -0.4326
C 1.2267 -1.5313 0.8273
C 0.4251 -0.2396 0.6063
C 1.3284 0.8855 0.1186
S 0.4166 2.3973 -0.2541
C -0.3715 2.6306 1.3686
C -1.2696 3.8652 1.3059
C -2.5223 3.6335 0.4658
C -3.2927 2.4163 0.9653
C -2.4054 1.1758 0.9671
C -1.1564 1.3938 1.8189
C -0.2705 0.1511 1.9078
C 1.0018 -2.7385 -1.3951
N -0.3214 -2.8885 -1.1201
N -1.0838 -3.4842 -1.9895
C -0.5181 -3.9338 -3.1435
N 0.7409 -3.8509 -3.4972
C 1.5464 -3.2344 -2.6003
C 2.9278 -3.0880 -2.8646
H 4.7708 -2.3425 -2.1163
H 3.8168 -1.4761 -0.0158
H 2.0271 -1.3388 1.5465
H 0.5585 -2.2747 1.2627
H -0.3272 -0.4384 -0.1595
H 2.0958 1.1027 0.8685
H 1.8353 0.6127 -0.8073
H 0.4384 2.8118 2.0812
H -1.5683 4.1074 2.3305
H -0.7014 4.7168 0.9278
H -2.2400 3.4787 -0.5780
H -3.1525 4.5235 0.4982
H -3.6476 2.6081 1.9831
H -4.1759 2.2475 0.3480
H -2.1178 0.9410 -0.0596
H -2.9531 0.3131 1.3530
H -1.4986 1.6168 2.8382
H 0.5003 0.3182 2.6698
H -0.8767 -0.6911 2.2519
H -1.2083 -4.4121 -3.8238
H 3.3213 -3.4759 -3.7925

C=CC[C@@H](N=O)P(C)C, C6H12NOP

Harmonic vibrations (cm^-1): 40, 62, 68, 110, 142, 186, 193, 217, 243, 277, 301, 344, 390, 424, 531, 663, 682, 730, 749, 826, 848, 880, 914, 943, 952, 972, 1005, 1023, 1058, 1129, 1215, 1255, 1305, 1322, 1328, 1337, 1353, 1456, 1464, 1468, 1476, 1480, 1482, 1554, 1696, 3035, 3036, 3038, 3042, 3091, 3124, 3126, 3131, 3140, 3142, 3150, 3239
Zero-point energy: 450.9 kJ/mol
Entropy at 298.15 K (vibrations below 60 cm^-1 counted as 60): 449.5 J/(mol K)
Rotational constants (GHz): 2.216, 0.857, 0.734

21
C=CC[C@@H](N=O)P(C)C
C -2.6809 2.1466 0.7771
C -2.2096 0.9416 1.0902
C -0.7533 0.5920 1.1340
C -0.3934 -0.4771 0.1052
N -0.4727 0.1059 -1.2391
O -0.9526 -0.6354 -2.0712
P 1.3428 -1.1122 0.3804
C 1.5447 -2.2001 -1.0799
C 2.3624 0.3252 -0.1437
H -3.7419 2.3475 0.7527
H -2.0124 2.9623 0.5347
H -2.9038 0.1393 1.3179
H -0.1547 1.4846 0.9457
H -0.4847 0.2149 2.1235
H -1.0548 -1.3470 0.1607
H 2.5614 -2.5924 -1.0657
H 1.3745 -1.6885 -2.0266
H 0.8579 -3.0420 -1.0045
H 2.1301 0.6715 -1.1484
H 2.2344 1.1470 0.5591
H 3.4066 0.0161 -0.1023

C[C@@H](c1ccc2nn[nH]c2c1)c1ncccn1, C12H11N5

Harmonic vibrations (cm^-1): 24, 29, 58, 118, 182, 197, 227, 228, 246, 271, 357, 402, 404, 425, 439, 476, 524, 564, 614, 637, 657, 685, 697, 756, 780, 799, 816, 830, 842, 851, 872, 956, 983, 995, 1004, 1008, 1009, 1016, 1044, 1065, 1090, 1106, 1132, 1151, 1178, 1203, 1240, 1255, 1287, 1300, 1311, 1319, 1335, 1364, 1410, 1413, 1418, 1460, 1472, 1485, 1497, 1508, 1546, 1611, 1622, 1632, 1675, 3046, 3080, 3121, 3145, 3174, 3177, 3190, 3194, 3215, 3221, 3681
Zero-point energy: 576.3 kJ/mol
Entropy at 298.15 K (vibrations below 60 cm^-1 counted as 60): 479.1 J/(mol K)
Rotational constants (GHz): 1.092, 0.258, 0.252

28
C[C@@H](c1ccc2nn[nH]c2c1)c1ncccn1
C 0.0283 2.3216 1.2545
C 0.5389 1.2926 0.2496
C 0.3905 -0.1258 0.7663
C -0.8941 -0.6082 1.1321
C -1.0857 -1.8825 1.6169
C 0.0447 -2.7017 1.7363
N 0.1716 -3.9977 2.1842
N 1.4148 -4.3330 2.1076
N 2.1196 -3.2852 1.6164
C 1.3040 -2.2286 1.3660
C 1.5060 -0.9342 0.8725
C -0.1453 1.4105 -1.0923
N 0.6227 1.2028 -2.1682
C 0.0138 1.2650 -3.3522
C -1.3418 1.5274 -3.4782
C -2.0410 1.7303 -2.2994
N -1.4548 1.6763 -1.1027
H 0.5692 2.2193 2.1941
H 0.1753 3.3320 0.8743
H -1.0330 2.1868 1.4452
H 1.5983 1.4625 0.0601
H -1.7416 0.0520 1.0119
H -2.0640 -2.2449 1.8957
H 3.1105 -3.3817 1.4953
H 2.4834 -0.5735 0.5826
H 0.6370 1.0995 -4.2216
H -1.8253 1.5739 -4.4417
H -3.1022 1.9444 -2.3054

CC(=O)N[C@@H]1C[C@@H]1O, C5H9NO2

Harmonic vibrations (cm^-1): 46, 81, 137, 187, 272, 329, 393, 454, 492, 544, 598, 648, 705, 804, 831, 857, 980, 1006, 1043, 1061, 1064, 1073, 1136, 1176, 1197, 1260, 1306, 1370, 1400, 1408, 1431, 1480, 1492, 1498, 1553, 1733, 3060, 3139, 3147, 3148, 3152, 3156, 3252, 3646, 3706
Zero-point energy: 373.6 kJ/mol
Entropy at 298.15 K (vibrations below 60 cm^-1 counted as 60): 376.9 J/(mol K)
Rotational constants (GHz): 4.018, 1.491, 1.256

17
CC(=O)N[C@@H]1C[C@@H]1O
C -1.1244 1.0454 -2.2133
C -0.1914 0.8576 -1.0446
O 0.3613 1.8091 -0.5108
N -0.0276 -0.4207 -0.6228
C 0.8899 -0.8019 0.4033
C 0.3568 -1.5953 1.5740
C 0.7660 -0.1735 1.7638
O -0.2417 0.7476 1.9970
H -1.5517 0.1144 -2.5784
H -0.5748 1.5299 -3.0168
H -1.9254 1.7143 -1.9081
H -0.5145 -1.1453 -1.1183
H 1.8925 -1.0226 0.0620
H -0.7092 -1.7667 1.5791
H 0.9704 -2.3842 1.9787
H 1.7014 0.0178 2.2751
H -0.0775 1.4741 1.3800

CC(=O)N[C@@H]1C[C@H]1O, C5H9NO2

Harmonic vibrations (cm^-1): 47, 70, 98, 111, 301, 336, 352, 392, 429, 454, 496, 634, 651, 828, 845, 927, 951, 999, 1043, 1055, 1060, 1095, 1121, 1185, 1223, 1244, 1285, 1314, 1361, 1405, 1438, 1479, 1494, 1513, 1534, 1750, 3057, 3137, 3152, 3156, 3157, 3159, 3253, 3645, 3815
Zero-point energy: 371.2 kJ/mol
Entropy at 298.15 K (vibrations below 60 cm^-1 counted as 60): 389.5 J/(mol K)
Rotational constants (GHz): 4.504, 1.245, 1.036

17
CC(=O)N[C@@H]1C[C@H]1O
C -2.0594 1.9015 0.3833
C -0.9490 0.9190 0.6580
O -0.8042 0.3852 1.7427
N -0.1127 0.6645 -0.3895
C 1.0323 -0.1624 -0.2074
C 1.4066 -1.1447 -1.2894
C 0.8058 -1.6260 -0.0134
O 1.6432 -2.3163 0.8564
H -2.1964 2.1027 -0.6770
H -2.9810 1.5077 0.8021
H -1.8312 2.8350 0.8945
H -0.2011 1.2113 -1.2266
H 1.8451 0.2603 0.3684
H 0.7948 -1.1791 -2.1780
H 2.4610 -1.3228 -1.4307
H -0.2254 -1.9541 -0.0413
H 1.3717 -2.0817 1.7479

O=S(=O)(Nc1nnno1)c1ccccc1, C7H6N4O3S

Harmonic vibrations (cm^-1): 22, 40, 71, 104, 135, 190, 247, 282, 289, 322, 330, 390, 407, 425, 476, 572, 580, 618, 621, 666, 698, 731, 762, 769, 808, 860, 878, 952, 996, 998, 1016, 1017, 1034, 1046, 1103, 1117, 1131, 1179, 1200, 1214, 1287, 1329, 1352, 1440, 1452, 1483, 1507, 1517, 1618, 1633, 1636, 3191, 3203, 3211, 3218, 3230, 3628
Zero-point energy: 372.2 kJ/mol
Entropy at 298.15 K (vibrations below 60 cm^-1 counted as 60): 466.8 J/(mol K)
Rotational constants (GHz): 0.870, 0.431, 0.348

21
O=S(=O)(Nc1nnno1)c1ccccc1
O -1.9699 -1.4723 1.0296
S -0.7635 -0.8824 1.4811
O -0.4719 -0.6838 2.8597
N 0.5030 -1.8748 1.0018
C 0.6486 -2.4283 -0.2254
N -0.0616 -2.1905 -1.2936
N 0.5225 -2.9954 -2.2375
N 1.4842 -3.6515 -1.8073
O 1.6235 -3.2976 -0.4004
C -0.4919 0.6052 0.6002
C -1.1056 0.7826 -0.6354
C -0.8795 1.9683 -1.3238
C -0.0581 2.9485 -0.7773
C 0.5442 2.7568 0.4633
C 0.3302 1.5779 1.1635
H 1.1703 -2.1002 1.7218
H -1.7342 0.0043 -1.0399
H -1.3463 2.1250 -2.2850
H 0.1108 3.8690 -1.3175
H 1.1734 3.5258 0.8868
H 0.7716 1.4133 2.1355